## Electron affinities of radicals (calculated, isolated molecules, 298.15 K, machine-learned potential, ±2 kJ/mol)

radical	anion	electron affinity (kJ/mol)
COc1ccc(C2CN2CC[O])cc1	COc1ccc(C2CN2CC[O-])cc1	210.7
COc1ccc(N2CC2C[NH])cc1	COc1ccc(N2CC2C[NH-])cc1	99.2
COc1ccc(N2CC2C[O])cc1	COc1ccc(N2CC2C[O-])cc1	206.8
CP(C)C1CN1[S]	CP(C)C1CN1[S-]	186.5